Electron affinities of radicals, computed (gas phase, 298.15 K, machine-learned potential, ±0.5 kcal/mol)

| radical | anion | electron affinity (kcal/mol) |
| --- | --- | --- |
| C=CN1CC1CC[O] | C=CN1CC1CC[O-] | 46.1 |